## Bond strengths of C=CCOB(O)O (computed, gas phase, 298.15 K, machine-learned potential, ±0.019 eV)

bond: radicals formed, bond dissociation enthalpy (eV)
- B-O: C=CCO[B]O + [OH] (hydroxyl radical), 6.434
- B-O: C=CC[O] + O[B]O, 5.895
- O-H: C=CCOB([O])O + [H] (hydrogen atom), 5.202
- C-H: [CH]=CCOB(O)O + [H] (hydrogen atom), 4.838
- C-H: C=[C]COB(O)O + [H] (hydrogen atom), 4.746
- C-C: [CH]=C (vinyl radical) + [CH2]OB(O)O, 4.249
- C-O: [CH2]C=C (allyl radical) + [O]B(O)O, 3.526
- C-H: C=C[CH]OB(O)O + [H] (hydrogen atom), 3.514